Computed positions (Å) and forces (eV/Å, ±0.009), a distorted molecule. Atoms in the order of the SMILES, hydrogens last

## CC(=O)C(=O)CCC(=O)C(F)F

Energy above the relaxed shape: 0.878 eV

{"atoms": ["C", "C", "O", "C", "O", "C", "C", "C", "O", "C", "F", "F", "H", "H", "H", "H", "H", "H", "H", "H"],
 "positions": [[3.485, 0.426, -0.266], [2.196, 1.179, 0.105], [2.168, 2.319, 0.225], [1.011, 0.298, 0.44], [1.16, -0.894, 0.578], [-0.351, 0.975, 0.677], [-1.385, 0.021, 0.705], [-1.681, -0.644, -0.593], [-1.016, -0.365, -1.599], [-2.778, -1.592, -0.756], [-2.811, -2.487, 0.261], [-3.945, -0.921, -0.635], [3.312, -0.096, -1.196], [4.258, 1.182, -0.457], [3.791, -0.309, 0.548], [-0.264, 1.571, 1.564], [-0.403, 1.683, -0.114], [-1.268, -0.726, 1.432], [-2.404, 0.46, 1.02], [-2.9, -2.049, -1.724]],
 "forces": [[0.076, 0.013, 0.804], [1.895, -5.947, -0.438], [-0.713, 6.008, 0.545], [-1.158, -0.344, 0.527], [0.155, 0.064, -0.105], [3.695, 1.284, -0.55], [-5.23, -0.88, 0.271], [3.145, 1.581, -2.06], [-0.97, -0.448, 1.101], [-2.314, -1.049, 0.508], [0.534, -0.351, -0.197], [-0.753, 1.021, 0.241], [-0.02, -0.484, -0.12], [-0.206, -0.314, 0.311], [-0.449, 0.955, -1.167], [-0.02, 0.219, 0.687], [-0.471, 0.705, -0.792], [0.466, -1.197, 1.062], [1.342, -0.286, -0.421], [0.995, -0.551, -0.205]]}

Bond to hydrogen, length, relaxed length, force on H away from its neighbour:
C1–H13 1.080 1.089 0.340
C1–H14 1.098 1.085 -0.415
C1–H15 1.139 1.089 -1.571
C6–H16 1.072 1.092 0.688
C6–H17 1.063 1.088 1.082
C7–H18 1.049 1.090 1.641
C7–H19 1.153 1.090 -1.409
C10–H20 1.077 1.087 0.305